Calculated conformers (isolated molecules, atoms numbered as in the SMILES, hydrogens last, from a machine-learned potential, ±0.4 kJ/mol)

**CC(=O)CNc1cccc(NC(C)=O)c1**

| conformer | shape | energy above the lowest (kJ/mol) |
| --- | --- | --- |
| 1 | C1-C2-C4-N5 170°; C2-C4-N5-C6 159°; C4-N5-C6-C7 -162°; C9-C10-N11-C12 175°; C10-N11-C12-C13 -176° | 0.00 |
| 2 | C1-C2-C4-N5 -170°; C2-C4-N5-C6 -160°; C4-N5-C6-C7 -19°; C9-C10-N11-C12 -177°; C10-N11-C12-C13 176° | 4.02 |
| 3 | C1-C2-C4-N5 170°; C2-C4-N5-C6 158°; C4-N5-C6-C7 23°; C9-C10-N11-C12 -3°; C10-N11-C12-C13 -176° | 6.32 |
| 4 | C1-C2-C4-N5 28°; C2-C4-N5-C6 79°; C4-N5-C6-C7 -17°; C9-C10-N11-C12 180°; C10-N11-C12-C13 -179° | 7.19 |

**CC(=O)CNc1cccc(S(C)(=O)=O)c1**

| conformer | shape | energy above the lowest (kJ/mol) |
| --- | --- | --- |
| 1 | C1-C2-C4-N5 171°; C2-C4-N5-C6 159°; C4-N5-C6-C7 -162°; C9-C10-S11-C12 -86° | 0.00 |
| 2 | C1-C2-C4-N5 -172°; C2-C4-N5-C6 -162°; C4-N5-C6-C7 -19°; C9-C10-S11-C12 -86° | 3.18 |
| 3 | C1-C2-C4-N5 177°; C2-C4-N5-C6 161°; C4-N5-C6-C7 20°; C9-C10-S11-C12 90° | 3.62 |
| 4 | C1-C2-C4-N5 165°; C2-C4-N5-C6 -65°; C4-N5-C6-C7 167°; C9-C10-S11-C12 -82° | 6.74 |
| 5 | C1-C2-C4-N5 -167°; C2-C4-N5-C6 78°; C4-N5-C6-C7 -140°; C9-C10-S11-C12 -83° | 9.26 |

**CC(=O)CNc1ccccc1**

| conformer | shape | energy above the lowest (kJ/mol) |
| --- | --- | --- |
| 1 | C1-C2-C4-N5 170°; C2-C4-N5-C6 158°; C4-N5-C6-C7 22° | 0.00 |
| 2 | C1-C2-C4-N5 27°; C2-C4-N5-C6 79°; C4-N5-C6-C7 -16° | 5.54 |
| 3 | C1-C2-C4-N5 -33°; C2-C4-N5-C6 -58°; C4-N5-C6-C7 164° | 7.18 |

**CC(=O)NCNc1cccc(-c2ccccc2)c1**

| conformer | shape | energy above the lowest (kJ/mol) |
| --- | --- | --- |
| 1 | C1-C2-N4-C5 -177°; C2-N4-C5-N6 122°; N4-C5-N6-C7 -86°; C5-N6-C7-C8 -163°; C10-C11-C12-C13 -33° | 0.00 |
| 2 | C1-C2-N4-C5 -176°; C2-N4-C5-N6 118°; N4-C5-N6-C7 -82°; C5-N6-C7-C8 -176°; C10-C11-C12-C13 -150° | 0.90 |
| 3 | C1-C2-N4-C5 176°; C2-N4-C5-N6 -122°; N4-C5-N6-C7 84°; C5-N6-C7-C8 -13°; C10-C11-C12-C13 140° | 2.66 |
| 4 | C1-C2-N4-C5 -177°; C2-N4-C5-N6 122°; N4-C5-N6-C7 -84°; C5-N6-C7-C8 13°; C10-C11-C12-C13 141° | 2.94 |
| 5 | C1-C2-N4-C5 -177°; C2-N4-C5-N6 121°; N4-C5-N6-C7 -85°; C5-N6-C7-C8 14°; C10-C11-C12-C13 -140° | 3.02 |

**CC(=O)NCNc1cccc(C(=O)O)c1**

| conformer | shape | energy above the lowest (kJ/mol) |
| --- | --- | --- |
| 1 | C1-C2-N4-C5 177°; C2-N4-C5-N6 -66°; N4-C5-N6-C7 -61°; C5-N6-C7-C8 158°; C10-C11-C12-O13 2° | 0.00 |
| 2 | C1-C2-N4-C5 176°; C2-N4-C5-N6 -65°; N4-C5-N6-C7 -61°; C5-N6-C7-C8 -30°; C10-C11-C12-O13 0° | 2.12 |
| 3 | C1-C2-N4-C5 176°; C2-N4-C5-N6 -120°; N4-C5-N6-C7 84°; C5-N6-C7-C8 -13°; C10-C11-C12-O13 178° | 6.48 |
| 4 | C1-C2-N4-C5 -179°; C2-N4-C5-N6 121°; N4-C5-N6-C7 -85°; C5-N6-C7-C8 14°; C10-C11-C12-O13 2° | 8.36 |
| 5 | C1-C2-N4-C5 -173°; C2-N4-C5-N6 124°; N4-C5-N6-C7 -81°; C5-N6-C7-C8 -170°; C10-C11-C12-O13 3° | 9.79 |

**CC(=O)NCNc1cccc(C(N)=O)c1**

| conformer | shape | energy above the lowest (kJ/mol) |
| --- | --- | --- |
| 1 | C1-C2-N4-C5 175°; C2-N4-C5-N6 -65°; N4-C5-N6-C7 -60°; C5-N6-C7-C8 160°; C10-C11-C12-N13 22° | 0.00 |
| 2 | C1-C2-N4-C5 173°; C2-N4-C5-N6 -66°; N4-C5-N6-C7 -61°; C5-N6-C7-C8 -29°; C10-C11-C12-N13 -22° | 7.15 |
| 3 | C1-C2-N4-C5 175°; C2-N4-C5-N6 -67°; N4-C5-N6-C7 -62°; C5-N6-C7-C8 -27°; C10-C11-C12-N13 -19° | 7.23 |
| 4 | C1-C2-N4-C5 -176°; C2-N4-C5-N6 119°; N4-C5-N6-C7 -83°; C5-N6-C7-C8 11°; C10-C11-C12-N13 -16° | 11.14 |
| 5 | C1-C2-N4-C5 178°; C2-N4-C5-N6 -120°; N4-C5-N6-C7 85°; C5-N6-C7-C8 -13°; C10-C11-C12-N13 -18° | 11.66 |